## Computed geometry (isolated molecules, Å, at the energy minimum)

27
C11H12ClNO2
H -1.4507 1.6395 0.5365
C 2.1606 0.6663 0.2157
O 1.2785 0.3492 -1.9071
C -1.1339 -2.2130 0.4339
H 1.1969 2.6628 -1.0104
C -2.2552 -1.6170 1.0168
C 1.9470 1.0977 1.6508
C -0.2447 -0.0236 -0.0642
H -0.5728 -0.2837 -2.6246
H -0.1406 1.3951 -3.0120
C 0.8965 0.8016 -0.6325
Cl 3.4877 1.0227 2.5498
C -1.3656 0.5642 0.5134
H 1.5926 2.1217 1.7139
O 0.4618 2.1400 -0.6777
C 0.2475 0.3854 -2.8873
C -3.2908 -2.4376 1.5754
C -0.1370 -1.4145 -0.1018
H 1.2494 0.4471 2.1700
H -3.2439 0.2221 1.5031
H 2.4995 -0.3680 0.1812
H -1.0539 -3.2897 0.4054
H 0.7275 -1.8683 -0.5665
H 0.7046 0.0519 -3.8130
C -2.3714 -0.2285 1.0533
N -4.1274 -3.1002 2.0254
H 2.9379 1.2766 -0.2478
SMILES: CO[C@](O)(CCCl)c1ccc(C#N)cc1

26
C10H12ClFO2
H 2.4286 -1.6405 1.8244
H -1.2720 -1.4105 2.8418
H 0.5679 2.5360 -3.1564
H 0.2158 2.4034 -0.6852
H 2.3406 0.1362 1.8164
C 0.1854 -0.8941 -1.4259
C 0.4576 1.5858 -2.6554
C 0.1230 0.2679 -0.6569
C -1.9395 -0.6284 2.4992
C -0.1308 0.1539 0.8370
C 0.5170 0.4157 -3.3861
O 0.2283 1.3801 1.4118
F 0.7120 0.4866 -4.7133
H 0.0942 -1.8567 -0.9409
C 0.2590 1.5041 -1.2798
C 0.3855 -0.8306 -2.7983
H 2.3483 -0.7599 0.2825
H -2.2142 0.6497 0.7803
Cl -1.8027 0.7078 3.6976
H -2.9700 -0.9628 2.5597
H 0.4434 -1.7203 -3.4070
H -1.8540 -1.0398 0.4398
H -0.1317 1.4041 2.3055
O 0.5993 -0.9154 1.4014
C -1.6020 -0.1977 1.0876
C 2.0111 -0.7746 1.3201
SMILES: CO[C@](O)(CCCl)c1ccc(F)cc1

23
C5H13NO3S
C 1.2421 0.3021 0.0329
H -0.5836 2.0968 -1.5059
C 1.0611 1.7692 -0.3632
H -1.4623 -2.7468 -0.2959
H 0.4977 2.2998 0.4041
H 2.0610 -0.1376 -0.5397
C -0.3920 -2.9441 -0.2548
H -1.8729 0.4218 2.7879
H 0.0342 0.1594 -1.9960
H -0.1991 -3.7871 0.4007
H 1.5072 0.2244 1.0865
N 0.3994 1.9043 -1.6709
O -0.1871 -0.7192 -1.6105
S -1.5759 -0.0369 0.4972
H 2.0502 2.2217 -0.4151
H 0.7922 2.6670 -2.2008
H -0.0284 -3.1552 -1.2567
H -0.3231 1.0708 2.2036
C 0.0572 -0.6062 -0.2569
C -0.9969 0.2178 2.1781
O -1.8992 1.3124 -0.0570
H -0.5018 -0.6901 2.5161
O 0.3201 -1.8445 0.3166
SMILES: CO[C@](O)(CCN)[S@@](C)=O

28
C10H14ClNO2
C -2.8510 -1.6865 0.1330
H -1.9836 -0.2727 1.4982
C 2.7173 0.5688 1.0393
H 0.1889 -0.9157 -2.1178
C -1.6157 -2.0504 -1.9125
C 0.3077 0.4597 0.1998
C -0.7817 -0.4979 -0.2531
H 2.9233 1.2758 0.2386
C -0.6577 -1.1419 -1.4838
H 1.8683 -0.9451 -0.2154
H -3.7097 -1.9041 0.7507
H 0.5819 1.5598 1.7402
H 3.0490 2.0733 2.4038
H -1.1159 1.6148 -1.7636
O 0.7381 1.2704 -0.8814
C 1.5560 -0.3213 0.6222
C -2.7070 -2.3147 -1.0943
Cl -3.9082 -3.4481 -1.6204
H -0.5883 2.8392 -0.5904
O -0.1952 1.2303 1.2498
N 2.3698 1.3430 2.2424
H 0.2124 2.7198 -2.1756
H 3.6095 -0.0470 1.1816
C -1.8826 -0.7773 0.5493
C -0.2539 2.1585 -1.3714
H 1.2719 -0.9888 1.4389
H -1.5253 -2.5472 -2.8670
H 2.3816 0.7453 3.0590
SMILES: CO[C@](O)(CCN)c1ccc(Cl)cc1

25
C8H13NO3
C -1.6300 -1.3528 -2.8000
C -0.5518 -0.4484 -1.0721
H 0.8997 -1.6839 0.8501
H -0.1075 3.3265 -0.4903
C 1.7716 -0.0725 1.9941
H 1.9518 -0.6130 -0.0743
O 0.4295 1.4532 0.0140
C -0.5566 2.3379 -0.4927
H 0.1398 -1.0108 -4.1196
H -1.4444 2.3343 0.1382
C 1.1937 -0.6418 0.7075
H -0.6917 0.1033 1.9999
N 0.8034 -0.2120 3.0950
H -2.5667 -1.1619 -0.7476
O 0.2853 -0.4100 -2.1455
H 1.9651 0.9887 1.8546
H 1.0969 0.3258 3.8987
C -0.0295 0.1293 0.2092
H -2.3740 -1.8180 -3.4214
H 2.7249 -0.5622 2.2109
H -0.8384 2.0718 -1.5135
O -1.0944 0.0749 1.1116
C -1.7352 -1.0146 -1.4114
C -0.3911 -0.9652 -3.1872
H 0.7496 -1.1783 3.3918
SMILES: CO[C@](O)(CCN)c1ccco1